Enthalpies of isomers, computed (isolated molecules, 298.15 K, from a machine-learned potential, ±0.9 kJ/mol)

C8H12OSi

isomer	enthalpy above the lowest of these (kJ/mol)
CC#C[C@H]1CC[C@H]([SiH3])C1=O	1
CC#C[C@H]1CC[C@@H]([SiH3])C1=O	0

C15H20N2O2S

isomer	enthalpy above the lowest of these (kJ/mol)
C[C@]12C[C@H](C=O)SCC[C@H]1CC[C@H]2/C=N/c1ncco1	19
C[C@]12C[C@@H](C=O)SCC[C@H]1CC[C@H]2/C=N\c1ncco1	15
C[C@]12C[C@@H](C=O)SCC[C@H]1CC[C@@H]2/C=N\c1ncco1	11
C[C@]12C[C@@H](C=O)SCC[C@H]1CC[C@@H]2/C=N/c1ncco1	0

C10H14O2

isomer	enthalpy above the lowest of these (kJ/mol)
C=CO[C@H](/C=C\[C@@H]1CO1)C1CC1	5
C=CO[C@H](/C=C\[C@H]1CO1)C1CC1	3
C=CO[C@H](/C=C/[C@@H]1CO1)C1CC1	3
C=CO[C@H](/C=C/[C@H]1CO1)C1CC1	0

C8H16S2

isomer	enthalpy above the lowest of these (kJ/mol)
CS[C@@H]1CCCC[C@@H]1SC	0
CS[C@H]1CCCC[C@@H]1SC	0

C12H13BrN4O3

isomer	enthalpy above the lowest of these (kJ/mol)
COC(=O)c1[nH]c2cncnc2c1O[C@H]1C[C@@H](Br)CN1	3
COC(=O)c1[nH]c2cncnc2c1O[C@H]1C[C@H](Br)CN1	0

C10H12ClNO

isomer	enthalpy above the lowest of these (kJ/mol)
OCC/C=N\Cc1ccc(Cl)cc1	22
OCC/C=N/Cc1ccc(Cl)cc1	0